Calculated isomers (gas phase, 298.15 K)

**C5H4F3NO2 (±0.02 eV)**

{"isomer": "Oc1ccc(OC(F)(F)F)[nH]1", "enthalpy_above_the_lowest_of_these_ev": 0.000}
{"isomer": "OCc1cc(C(F)(F)F)on1", "enthalpy_above_the_lowest_of_these_ev": 1.258}
{"isomer": "C=C(/C=C/C(F)(F)F)[N+](=O)[O-]", "enthalpy_above_the_lowest_of_these_ev": 3.220}

**C8H5N3 (±0.02 eV)**

{"isomer": "N#Cc1ccc2nc[nH]c2c1", "enthalpy_above_the_lowest_of_these_ev": 0.000}
{"isomer": "N#Cc1ccc(C=[N+]=[N-])cc1", "enthalpy_above_the_lowest_of_these_ev": 1.845}
{"isomer": "C#Cc1cc(C#N)c(N)cn1", "enthalpy_above_the_lowest_of_these_ev": 2.103}
{"isomer": "C#CCc1ccnc(C#N)n1", "enthalpy_above_the_lowest_of_these_ev": 2.442}
{"isomer": "C#Cc1cnc(C#CC)nn1", "enthalpy_above_the_lowest_of_these_ev": 4.877}

**C7H15OPSi (±0.009 eV)**

{"isomer": "CP(C)[C@H]1CC[C@@H]([SiH3])C1=O", "enthalpy_above_the_lowest_of_these_ev": 0.000}
{"isomer": "CP(C)[C@H]1CC[C@H]([SiH3])C1=O", "enthalpy_above_the_lowest_of_these_ev": 0.017}

**C12H12N4O2 (±0.03 eV)**

{"isomer": "O=C(Nc1cocn1)Nc1cccc2c1CCN2", "enthalpy_above_the_lowest_of_these_ev": 0.000}
{"isomer": "CNc1cnc(N)nc1C(=O)Oc1ccccc1", "enthalpy_above_the_lowest_of_these_ev": 0.027}
{"isomer": "O=C(Oc1cccnc1)n1cnc2c1CNCC2", "enthalpy_above_the_lowest_of_these_ev": 0.578}
{"isomer": "O=C(Nc1ccccc1)N[C@H]1COc2[nH]cnc21", "enthalpy_above_the_lowest_of_these_ev": 0.629}
{"isomer": "CN(C)[C@H](C#N)Oc1ncc2c(O)cccc2n1", "enthalpy_above_the_lowest_of_these_ev": 0.948}
{"isomer": "COC(=O)Cc1cnccc1Nc1ccnnc1", "enthalpy_above_the_lowest_of_these_ev": 1.219}
{"isomer": "O=C(c1ccccc1)N(CCO)c1nccnn1", "enthalpy_above_the_lowest_of_these_ev": 1.428}
{"isomer": "O=C(Cc1nn[nH]n1)c1ccc2c(c1)CCOC2", "enthalpy_above_the_lowest_of_these_ev": 1.733}
{"isomer": "OCCc1[nH]nc2cc(Cc3ncon3)ccc12", "enthalpy_above_the_lowest_of_these_ev": 1.832}
{"isomer": "COC(=O)[C@H](c1nn[nH]n1)c1cccc2c1CC2", "enthalpy_above_the_lowest_of_these_ev": 2.363}
{"isomer": "O=C(c1nc(OCc2ccnnc2)c[nH]1)C1CC1", "enthalpy_above_the_lowest_of_these_ev": 2.512}
{"isomer": "ONc1cccc(/N=N/c2ccccc2NO)c1", "enthalpy_above_the_lowest_of_these_ev": 4.564}

**C15H22N2O4S (±0.04 eV)**

{"isomer": "COC(=O)[C@H]1[C@H](C)CCSCN1[C@](N)(O)c1ccc(O)cc1", "enthalpy_above_the_lowest_of_these_ev": 0.000}
{"isomer": "CC(=O)[C@H]1CCN[C@@H]([C@@H](C)NS(=O)(=O)c2ccccc2)[C@H]1O", "enthalpy_above_the_lowest_of_these_ev": 0.180}
{"isomer": "CC(=O)[C@]1(O)Cc2ocnc2[C@H](SC[C@H]2NCC[C@@]2(C)O)C1", "enthalpy_above_the_lowest_of_these_ev": 0.346}
{"isomer": "COc1ccoc1N(C[C@]12CCS[C@@H]1CCC[C@@H]2O)C(N)=O", "enthalpy_above_the_lowest_of_these_ev": 0.385}
{"isomer": "CCOC(=O)N1CC[C@](S)(Oc2ccccc2CO)CNC1", "enthalpy_above_the_lowest_of_these_ev": 0.389}
{"isomer": "O=C(OCCc1ncc(S(=O)(=O)C2CC2)[nH]1)C1CCCCC1", "enthalpy_above_the_lowest_of_these_ev": 0.628}
{"isomer": "CN(C)[C@H]1OCO[C@H]1C[C@@H]1C[C@H](S(C)(=O)=O)c2cccnc21", "enthalpy_above_the_lowest_of_these_ev": 1.093}
{"isomer": "O=S(=O)(N[C@]12CCCCCC[C@@H]1OCOC2)c1ccccn1", "enthalpy_above_the_lowest_of_these_ev": 1.215}
{"isomer": "CS(=O)(=O)[C@H](c1cnoc1)[C@]12C[C@@H]3OCC[C@@H]3C[C@H]1CCN2", "enthalpy_above_the_lowest_of_these_ev": 2.164}

**C11H15NO2 (±0.03 eV)**

{"isomer": "CC(=O)Oc1ccc(C(C)(C)C)nc1", "enthalpy_above_the_lowest_of_these_ev": 0.000}
{"isomer": "N=C(Cc1ccco1)OCC1CCC1", "enthalpy_above_the_lowest_of_these_ev": 2.053}

**C12H20 (±0.01 eV)**

{"isomer": "CC(C)/C=C/C=C/C=C/C(C)C", "enthalpy_above_the_lowest_of_these_ev": 0.000}
{"isomer": "CC(C)\\C=C/C=C/C=C/C(C)C", "enthalpy_above_the_lowest_of_these_ev": 0.051}
{"isomer": "CC(C)/C=C/C=C\\C=C\\C(C)C", "enthalpy_above_the_lowest_of_these_ev": 0.074}
{"isomer": "CC(C)\\C=C/C=C/C=C\\C(C)C", "enthalpy_above_the_lowest_of_these_ev": 0.104}

**C10H14N2O2 (±0.01 eV)**

{"isomer": "COC1(/C=C/c2noc(C)n2)CCC1", "enthalpy_above_the_lowest_of_these_ev": 0.000}
{"isomer": "COC1(/C=C\\c2noc(C)n2)CCC1", "enthalpy_above_the_lowest_of_these_ev": 0.232}